Geometry and vibrations of O=C(CBr)OO, C2H3BrO3 (calculated, gas phase, Å, at the energy minimum):

Frequencies (harmonic, cm-1): 33, 126, 243, 310, 424, 460, 583, 698, 784, 860, 939, 989, 1123, 1237, 1324, 1474, 1504, 1806, 3124, 3202, 3526
Zero-point energy: 35.4 kcal/mol
Entropy at 298.15 K (vibrations below 60 cm^-1 counted as 60): 347.7 J/(mol K)
Rotational constants (GHz): 6.444, 1.021, 0.982

9
O=C(CBr)OO
O 0.48 -0.82 -0.88
O 1.64 -0.54 -1.67
Br -2.39 0.98 0.20
H -0.76 0.13 1.87
O 1.02 1.10 0.14
C -0.94 -0.14 0.84
C 0.28 0.15 0.03
H -1.26 -1.17 0.74
H 1.93 0.31 -1.27